Bond lengths and angles (computed, isolated molecules, atoms numbered as in the SMILES, hydrogens last)

Clc1ccc(/C=C/c2ccco2)cc1

| bond | length (Å) |
| --- | --- |
| Cl1-C2 | 1.731 |
| C2:C3 | 1.391 |
| C3:C4 | 1.386 |
| C4:C5 | 1.401 |
| C5-C6 | 1.461 |
| C6=C7 | 1.344 |
| C7-C8 | 1.439 |
| C8:C9 | 1.365 |
| C9:C10 | 1.428 |
| C10:C11 | 1.355 |
| C11:O12 | 1.359 |
| C5:C13 | 1.398 |
| C13:C14 | 1.389 |
| C14:C2 | 1.386 |
| O12:C8 | 1.364 |

| angle | value (degrees) |
| --- | --- |
| Cl1-C2-C3 | 119.5 |
| Cl1-C2-C14 | 119.7 |
| C3-C2-C14 | 120.8 |
| C2-C3-C4 | 119.4 |
| C3-C4-C5 | 121.2 |
| C4-C5-C6 | 123.4 |
| C4-C5-C13 | 117.9 |
| C6-C5-C13 | 118.7 |
| C5-C6-C7 | 126.3 |
| C6-C7-C8 | 124.1 |
| C7-C8-C9 | 131.7 |
| C7-C8-O12 | 118.5 |
| C9-C8-O12 | 109.8 |
| C8-C9-C10 | 106.5 |

COC(=O)Cc1ccco1

| bond | length (Å) |
| --- | --- |
| C1-O2 | 1.432 |
| O2-C3 | 1.343 |
| C3=O4 | 1.201 |
| C3-C5 | 1.514 |
| C5-C6 | 1.480 |
| C6:C7 | 1.355 |
| C7:C8 | 1.433 |
| C8:C9 | 1.353 |
| C9:O10 | 1.360 |
| O10:C6 | 1.362 |

| angle | value (degrees) |
| --- | --- |
| C1-O2-C3 | 114.2 |
| O2-C3-O4 | 123.9 |
| O2-C3-C5 | 110.5 |
| O4-C3-C5 | 125.6 |
| C3-C5-C6 | 112.8 |
| C5-C6-C7 | 133.7 |
| C5-C6-O10 | 116.0 |
| C7-C6-O10 | 110.3 |
| C6-C7-C8 | 106.3 |
| C7-C8-C9 | 106.0 |
| C8-C9-O10 | 110.6 |
| C9-O10-C6 | 106.8 |

c1coc([C@H]2CC[C@H](C3CC3)C2)c1

| bond | length (Å) |
| --- | --- |
| C1:C2 | 1.353 |
| C2:O3 | 1.363 |
| O3:C4 | 1.366 |
| C4-C5 | 1.484 |
| C5-C6 | 1.556 |
| C6-C7 | 1.528 |
| C7-C8 | 1.528 |
| C8-C9 | 1.501 |
| C9-C10 | 1.502 |
| C10-C11 | 1.506 |
| C8-C12 | 1.530 |
| C4:C13 | 1.357 |
| C13:C1 | 1.434 |
| C12-C5 | 1.551 |
| C11-C9 | 1.502 |

| angle | value (degrees) |
| --- | --- |
| C2-C1-C13 | 106.0 |
| C1-C2-O3 | 110.6 |
| C2-O3-C4 | 107.1 |
| O3-C4-C5 | 116.5 |
| O3-C4-C13 | 109.8 |
| C5-C4-C13 | 133.7 |
| C4-C5-C6 | 112.4 |
| C4-C5-C12 | 113.0 |
| C6-C5-C12 | 104.9 |
| C5-C6-C7 | 105.4 |
| C6-C7-C8 | 103.3 |
| C7-C8-C9 | 114.9 |
| C7-C8-C12 | 102.1 |
| C9-C8-C12 | 114.2 |